Deprotonation enthalpies, computed (gas phase, 298.15 K, from a machine-learned potential, ±0.02 eV)

**C=NOC(=O)CC(F)F**

ion formed: atom, deprotonation enthalpy (eV)
- C=NOC(=O)[CH-]C(F)F: C, 15.124

**C#CC(C)(C)CC(=O)O**

- C#CC(C)(C)CC(=O)[O-]: O, 14.763
- [C-]#CC(C)(C)CC(=O)O: C, 15.625
- C#CC(C)(C)[CH-]C(=O)O: C, 15.741

**NCC1CCC1=O**

- NCC1C[CH-]C1=O: C, 15.698
- NC[C-]1CCC1=O: C, 15.736
- [NH-]CC1CCC1=O: N, 16.750

**NC1CN(S)CCO1**

- NC1CN([S-])CCO1: S, 15.180
- [NH-]C1CN(S)CCO1: N, 16.528